Calculated bond lengths and angles (isolated molecules, atoms numbered as in the SMILES, hydrogens last):

O=[N+]([O-])[C@H]1C[C@H]2CCC[C@@H]1C2:

bond: length (Å)
O1=N2: 1.223
N2-O3: 1.220
N2-C4: 1.506
C4-C5: 1.537
C5-C6: 1.543
C6-C7: 1.530
C7-C8: 1.530
C8-C9: 1.532
C9-C10: 1.532
C10-C11: 1.530
C10-C4: 1.539
C11-C6: 1.532

angle: value (degrees)
O1-N2-O3: 124.7
O1-N2-C4: 115.2
O3-N2-C4: 120.1
N2-C4-C5: 115.6
N2-C4-C10: 111.2
C5-C4-C10: 106.4
C4-C5-C6: 104.6
C5-C6-C7: 111.6
C5-C6-C11: 102.6
C7-C6-C11: 108.7
C6-C7-C8: 111.2
C7-C8-C9: 112.7
C8-C9-C10: 112.9
C9-C10-C11: 109.4

O=[N+]([O-])[C@H]1C[C@@H]2CCC[C@H]1C2:

bond: length (Å)
O1=N2: 1.222
N2-O3: 1.222
N2-C4: 1.504
C4-C5: 1.539
C5-C6: 1.540
C6-C7: 1.531
C7-C8: 1.530
C8-C9: 1.530
C9-C10: 1.532
C10-C11: 1.530
C10-C4: 1.544
C11-C6: 1.530

angle: value (degrees)
O1-N2-O3: 124.8
O1-N2-C4: 116.7
O3-N2-C4: 118.4
N2-C4-C5: 112.2
N2-C4-C10: 108.3
C5-C4-C10: 105.6
C4-C5-C6: 105.3
C5-C6-C7: 111.6
C5-C6-C11: 102.0
C7-C6-C11: 109.3
C6-C7-C8: 111.4
C7-C8-C9: 112.2
C8-C9-C10: 111.6
C9-C10-C11: 109.3